Calculated forces (eV/Å, ±0.009) and positions (Å), a distorted molecule. Atoms in the order of the SMILES, hydrogens last

CC(=O)N[C@@H]1NC(=O)[C@@H]1NC(C)=O

Energy above the relaxed shape: 1.748 eV

atom Fx Fy Fz x y z
C1 3.036 1.692 3.731 -0.314 1.619 -2.914
C2 -1.467 -0.617 -0.553 -1.098 1.402 -1.636
O3 0.793 0.276 -0.134 -2.171 1.963 -1.397
N4 1.135 0.929 -0.969 -0.651 0.423 -0.814
C5 -0.758 -2.325 0.797 -1.491 0.024 0.237
N6 0.099 0.070 -1.884 -1.922 1.004 1.228
C7 -0.352 -0.432 -1.256 -1.210 0.468 2.245
O8 0.616 0.705 2.637 -1.045 0.788 3.362
C9 -1.891 -0.317 -1.184 -0.712 -0.736 1.421
N10 2.022 3.631 6.228 0.702 -0.802 1.347
C11 -1.722 -4.695 -4.778 1.471 -1.407 0.501
C12 -3.686 1.303 4.410 2.970 -1.646 0.717
O13 2.394 1.897 2.611 0.849 -1.983 -0.512
H14 -0.905 0.413 -0.144 0.682 1.105 -2.855
H15 -1.869 -0.887 -2.687 -0.816 1.322 -3.733
H16 -0.109 -0.687 -0.464 -0.120 2.713 -2.913
H17 -0.233 -0.033 0.744 -0.007 -0.253 -1.231
H18 0.404 0.373 0.357 -2.343 -0.568 -0.166
H19 0.456 -0.506 0.712 -2.435 1.855 0.970
H20 0.666 1.131 -0.384 -1.199 -1.720 1.706
H21 -1.671 -1.803 -3.473 1.196 -0.311 2.293
H22 2.413 0.672 -3.889 3.370 -1.484 -0.167
H23 0.722 -0.171 -0.399 3.225 -0.911 1.493
H24 -0.092 -0.620 -0.027 3.152 -2.622 1.114